## Bond dissociation enthalpies (computed, gas phase, 298.15 K, machine-learned potential, ±2 kJ/mol)

### NCC=NCO

bond,radicals formed,bond dissociation enthalpy (kJ/mol)
O-H,NCC=NC[O] + [H],435
N-H,[NH]CC=NCO + [H],419
C-H,NC[C]=NCO + [H],407
C-O,[CH2]N=CCN + [OH],358
C-C,[CH2]N + [CH]=NCO,351
C-H,NCC=N[CH]O + [H],332
C-H,N[CH]C=NCO + [H],315
C-N,[NH2] + [CH2]C=NCO,314
C-N,[N]=CCN + [CH2]O,314

### NCC=NCc1ccccc1

bond,radicals formed,bond dissociation enthalpy (kJ/mol)
C-H,NCC=NCc1cc[c]cc1 + [H],472
C-H,NCC=NCc1[c]cccc1 + [H],471
C-H,NCC=NCc1c[c]ccc1 + [H],471
N-H,[NH]CC=NCc1ccccc1 + [H],419
C-H,NC[C]=NCc1ccccc1 + [H],406
C-C,[CH2]N=CCN + [c]1ccccc1,381
C-C,[CH2]N + [CH]=NCc1ccccc1,351
C-H,NCC=N[CH]c1ccccc1 + [H],325
C-H,N[CH]C=NCc1ccccc1 + [H],318
C-N,[NH2] + [CH2]C=NCc1ccccc1,315
C-N,[N]=CCN + [CH2]c1ccccc1,262

### NCCN=CCC(=O)O

bond,radicals formed,bond dissociation enthalpy (kJ/mol)
O-H,NCCN=CCC([O])=O + [H],464
C-O,NCCN=CC[C]=O + [OH],462
N-H,[NH]CCN=CCC(=O)O + [H],419
C-H,NCCN=[C]CC(=O)O + [H],415
C-H,N[CH]CN=CCC(=O)O + [H],389
C-H,NC[CH]N=CCC(=O)O + [H],372
C-N,[NH2] + [CH2]CN=CCC(=O)O,367
C-C,[CH]=NCCN + [CH2]C(=O)O,366
C-H,NCCN=C[CH]C(=O)O + [H],361
C-C,[CH2]C=NCCN + O=[C]O,344
C-N,[CH2]CN + [N]=CCC(=O)O,331
C-C,[CH2]N + [CH2]N=CCC(=O)O,308

### NCCN=CCF

bond,radicals formed,bond dissociation enthalpy (kJ/mol)
N-H,[NH]CCN=CCF + [H],419
C-F,[CH2]C=NCCN + [F],415
C-H,NCCN=[C]CF + [H],410
C-H,N[CH]CN=CCF + [H],389
C-C,[CH]=NCCN + [CH2]F,378
C-H,NCCN=C[CH]F + [H],367
C-N,[NH2] + [CH2]CN=CCF,365
C-H,NC[CH]N=CCF + [H],365
C-N,[CH2]CN + [N]=CCF,326
C-C,[CH2]N + [CH2]N=CCF,300

### NCCN=Cc1cccs1

bond,radicals formed,bond dissociation enthalpy (kJ/mol)
C-H,NCCN=Cc1cc[c]s1 + [H],491
C-H,NCCN=Cc1[c]ccs1 + [H],484
C-H,NCCN=Cc1c[c]cs1 + [H],484
C-C,[CH]=NCCN + [c]1cccs1,470
N-H,[NH]CCN=Cc1cccs1 + [H],421
C-H,NCCN=[C]c1cccs1 + [H],409
C-H,N[CH]CN=Cc1cccs1 + [H],389
C-N,[NH2] + [CH2]CN=Cc1cccs1,366
C-H,NC[CH]N=Cc1cccs1 + [H],341
C-N,[CH2]CN + [N]=Cc1cccs1,334
C-C,[CH2]N + [CH2]N=Cc1cccs1,279

### NCN=CCC(=O)O

bond,radicals formed,bond dissociation enthalpy (kJ/mol)
O-H,NCN=CCC([O])=O + [H],462
C-O,NCN=CC[C]=O + [OH],458
N-H,[NH]CN=CCC(=O)O + [H],425
C-H,NCN=[C]CC(=O)O + [H],410
C-H,NCN=C[CH]C(=O)O + [H],358
C-C,[CH]=NCN + [CH2]C(=O)O,358
C-C,[CH2]C=NCN + O=[C]O,339
C-H,N[CH]N=CCC(=O)O + [H],324
C-N,[NH2] + [CH2]N=CCC(=O)O,323
C-N,[CH2]N + [N]=CCC(=O)O,300

### Nc1ccc(CN=CCC(=O)O)cc1

bond,radicals formed,bond dissociation enthalpy (kJ/mol)
C-H,Nc1[c]cc(CN=CCC(=O)O)cc1 + [H],475
C-H,Nc1c[c]c(CN=CCC(=O)O)cc1 + [H],471
O-H,Nc1ccc(CN=CCC([O])=O)cc1 + [H],469
C-O,Nc1ccc(CN=CC[C]=O)cc1 + [OH],465
C-N,[NH2] + O=C(O)CC=NCc1cc[c]cc1,438
C-H,Nc1ccc(CN=[C]CC(=O)O)cc1 + [H],412
C-C,Nc1cc[c]cc1 + [CH2]N=CCC(=O)O,390
N-H,[NH]c1ccc(CN=CCC(=O)O)cc1 + [H],383
C-C,[CH]=NCc1ccc(N)cc1 + [CH2]C(=O)O,365
C-H,Nc1ccc(CN=C[CH]C(=O)O)cc1 + [H],360
C-C,[CH2]C=NCc1ccc(N)cc1 + O=[C]O,346
C-H,Nc1ccc([CH]N=CCC(=O)O)cc1 + [H],326
C-N,[CH2]c1ccc(N)cc1 + [N]=CCC(=O)O,268

### Nc1ccc(CN=Cc2ccc(Cl)cc2)cc1

bond,radicals formed,bond dissociation enthalpy (kJ/mol)
C-H,Nc1ccc(CN=Cc2c[c]c(Cl)cc2)cc1 + [H],478
C-H,Nc1ccc(CN=Cc2[c]cc(Cl)cc2)cc1 + [H],474
C-H,Nc1[c]cc(CN=Cc2ccc(Cl)cc2)cc1 + [H],473
C-H,Nc1c[c]c(CN=Cc2ccc(Cl)cc2)cc1 + [H],471
C-C,[CH]=NCc1ccc(N)cc1 + Clc1cc[c]cc1,447
C-N,[NH2] + Clc1ccc(C=NCc2cc[c]cc2)cc1,435
C-H,Nc1ccc(CN=[C]c2ccc(Cl)cc2)cc1 + [H],411
C-Cl,Nc1ccc(CN=Cc2cc[c]cc2)cc1 + [Cl],406
N-H,[NH]c1ccc(CN=Cc2ccc(Cl)cc2)cc1 + [H],378
C-C,Nc1cc[c]cc1 + [CH2]N=Cc1ccc(Cl)cc1,363
C-H,Nc1ccc([CH]N=Cc2ccc(Cl)cc2)cc1 + [H],302
C-N,[CH2]c1ccc(N)cc1 + [N]=Cc1ccc(Cl)cc1,267